**Computed geometry (isolated molecules, Å, at the energy minimum)**

C=C[C@@H](F)S/C=C\c1ccc(Cl)cc1, C11H10ClFS:

Rotational constants (GHz): 1.689, 0.189, 0.180

24
C11H10ClFS
C -3.2768 0.5318 -2.9236
C -1.9711 0.7868 -2.9161
C -1.3646 1.9896 -2.2754
F -2.3497 2.8083 -1.7616
S -0.1521 1.5736 -0.9978
C -1.1419 0.5324 0.0002
C -0.7161 -0.3167 0.9485
C 0.6523 -0.6054 1.3781
C 0.9190 -1.8557 1.9501
C 2.1952 -2.2063 2.3630
C 3.2266 -1.2874 2.2177
Cl 4.8240 -1.7110 2.7323
C 2.9917 -0.0312 1.6776
C 1.7087 0.3043 1.2624
H -3.9818 1.2081 -2.4637
H -3.6593 -0.3592 -3.3978
H -1.2623 0.1106 -3.3756
H -0.7910 2.5736 -2.9968
H -2.2026 0.6137 -0.1940
H -1.4889 -0.8944 1.4420
H 0.1110 -2.5661 2.0646
H 2.3935 -3.1756 2.7953
H 3.8018 0.6777 1.5929
H 1.5341 1.2985 0.8779

C[Si](C)(C)C[C@@H](O)[C@@H](O)[C@@H]1CO1, C8H18O3Si:

Rotational constants (GHz): 1.558, 0.390, 0.374

30
C8H18O3Si
C -2.2600 -0.6268 -1.8575
Si -1.0856 -1.4998 -0.6968
C -0.5417 -3.1247 -1.4477
C -1.9124 -1.8238 0.9423
C 0.4622 -0.4445 -0.4596
C 0.1905 1.0416 -0.3220
O -0.7189 1.2288 0.7524
C 1.4445 1.8807 -0.0950
O 1.0055 3.2117 0.1080
C 2.2843 1.4239 1.0750
C 1.9873 1.8291 2.4423
O 3.0382 2.4740 1.6992
H -2.6002 0.3146 -1.4250
H -3.1393 -1.2434 -2.0512
H -1.7901 -0.4105 -2.8184
H 0.1774 -3.6346 -0.8040
H -1.3911 -3.7953 -1.5868
H -0.0718 -2.9769 -2.4210
H -2.2277 -0.8873 1.4002
H -1.2282 -2.3220 1.6312
H -2.7866 -2.4653 0.8200
H 1.1280 -0.6060 -1.3134
H 0.9874 -0.8093 0.4283
H -0.2633 1.4142 -1.2483
H -0.7855 2.1809 0.8782
H 2.0620 1.8229 -0.9996
H 1.7286 3.6690 0.5541
H 2.8523 0.5154 0.9195
H 2.3310 1.2146 3.2631
H 1.1232 2.4490 2.6327

CCO[C@@H]1CC[C@@H]2CCCC[C@@]23CCC[C@H]13, C15H26O:

Rotational constants (GHz): 0.712, 0.444, 0.381

42
C15H26O
C 3.8365 -1.7977 0.1758
C 2.4572 -2.3593 0.4220
O 1.5458 -1.2802 0.4518
C 0.2098 -1.6746 0.7293
C -0.5091 -2.2124 -0.5114
C -0.8090 -1.1176 -1.5337
C -1.6100 0.0510 -0.9421
C -1.9274 1.1158 -1.9925
C -0.6804 1.8675 -2.4488
C 0.0524 2.4660 -1.2534
C 0.3886 1.3986 -0.2117
C -0.8653 0.6383 0.2624
C -1.6935 1.5561 1.1760
C -0.9634 1.5065 2.5417
C -0.0989 0.2209 2.5196
C -0.5771 -0.4959 1.2640
H 4.5741 -2.5989 0.1539
H 3.8666 -1.2718 -0.7767
H 4.1046 -1.0974 0.9645
H 2.1893 -3.0711 -0.3661
H 2.4206 -2.8959 1.3776
H 0.2367 -2.4598 1.4976
H 0.0812 -3.0065 -0.9716
H -1.4452 -2.6707 -0.1799
H 0.1341 -0.7545 -1.9440
H -1.3676 -1.5440 -2.3705
H -2.5590 -0.3573 -0.5709
H -2.4284 0.6520 -2.8458
H -2.6333 1.8333 -1.5639
H -0.0111 1.1886 -2.9829
H -0.9584 2.6508 -3.1560
H 0.9718 2.9551 -1.5803
H -0.5712 3.2459 -0.8085
H 0.8827 1.8636 0.6435
H 1.1099 0.7003 -0.6317
H -1.7916 2.5738 0.8018
H -2.7026 1.1466 1.2707
H -0.3430 2.3908 2.6812
H -1.6787 1.4914 3.3626
H 0.9617 0.4545 2.4367
H -0.2328 -0.3859 3.4149
H -1.5664 -0.9158 1.4944

CCO[C@@H]1CC[C@@H]2CCCC[C@]23CCC[C@@H]13, C15H26O:

Rotational constants (GHz): 0.909, 0.351, 0.303

42
C15H26O
C 1.0948 4.9155 0.7086
C 1.3486 3.4456 0.9386
O 0.4901 2.7123 0.0888
C 0.6065 1.3102 0.2587
C 1.9668 0.7748 -0.2738
C 1.8708 -0.6287 -0.9184
C 0.8677 -1.4498 -0.1227
C 0.8458 -2.9646 -0.2418
C 0.0693 -3.4972 0.9676
C -1.2975 -2.8268 1.1498
C -1.2801 -1.2940 1.0285
C -0.5517 -0.8768 -0.2607
C -1.4452 -1.2543 -1.4557
C -2.5182 -0.1239 -1.4534
C -1.9191 1.0594 -0.6357
C -0.4663 0.6315 -0.5496
H 0.0560 5.1585 0.9231
H 1.3025 5.1761 -0.3274
H 1.7348 5.5163 1.3534
H 2.3957 3.2018 0.7294
H 1.1484 3.1742 1.9827
H 0.4960 1.0817 1.3282
H 2.7005 0.7427 0.5338
H 2.3230 1.5010 -1.0078
H 2.8530 -1.1043 -0.8994
H 1.5788 -0.5594 -1.9685
H 1.1470 -1.2601 0.9244
H 0.3751 -3.2740 -1.1787
H 1.8593 -3.3719 -0.2386
H 0.6774 -3.3104 1.8576
H -0.0647 -4.5781 0.9018
H -1.7078 -3.1062 2.1220
H -1.9884 -3.2292 0.4068
H -2.3094 -0.9333 1.0499
H -0.7727 -0.8581 1.8942
H -0.8620 -1.2280 -2.3786
H -1.8978 -2.2408 -1.3879
H -2.7543 0.1863 -2.4698
H -3.4467 -0.4784 -1.0081
H -2.3794 1.1408 0.3489
H -2.0405 2.0167 -1.1365
H -0.1063 0.7030 -1.5841

CCO[C@@H]1CC[C@@H]2CCCC[C@]23CCC[C@H]13, C15H26O:

Rotational constants (GHz): 0.966, 0.394, 0.339

42
C15H26O
C -0.7697 1.9688 -3.8545
C -0.1110 0.6571 -3.5012
O 0.0079 0.5939 -2.0954
C 0.5986 -0.6168 -1.6292
C -0.4588 -1.7068 -1.5124
C -1.4629 -1.3721 -0.4170
C -0.7491 -1.2534 0.9213
C -1.6885 -1.0492 2.1045
C -0.9193 -1.1690 3.4170
C 0.2658 -0.2089 3.4600
C 1.1516 -0.3386 2.2214
C 0.3603 -0.1907 0.9097
C -0.1104 1.2671 0.7518
C 1.1298 2.0321 0.2475
C 2.0890 0.9688 -0.3361
C 1.3094 -0.3529 -0.2960
H -0.8579 2.0709 -4.9351
H -0.1813 2.8010 -3.4725
H -1.7653 2.0222 -3.4178
H -0.7052 -0.1819 -3.8788
H 0.8847 0.5870 -3.9557
H 1.3658 -0.9190 -2.3545
H 0.0378 -2.6528 -1.2755
H -0.9563 -1.8432 -2.4741
H -2.2233 -2.1537 -0.3541
H -1.9804 -0.4424 -0.6632
H -0.2420 -2.2166 1.0853
H -2.1629 -0.0660 2.0327
H -2.4901 -1.7911 2.0703
H -1.5786 -0.9917 4.2683
H -0.5511 -2.1956 3.5097
H 0.8611 -0.3898 4.3568
H -0.1047 0.8155 3.5405
H 1.6286 -1.3248 2.2242
H 1.9549 0.3998 2.2675
H -0.9030 1.3238 0.0084
H -0.4965 1.6853 1.6799
H 1.6100 2.5736 1.0628
H 0.8485 2.7635 -0.5068
H 2.9909 0.8903 0.2702
H 2.4012 1.2144 -1.3505
H 1.9723 -1.2082 -0.1297

CCO[C@@H]1CC[C@H]2CCCC[C@@]23CCC[C@@H]13, C15H26O:

Rotational constants (GHz): 1.057, 0.339, 0.290

42
C15H26O
C 3.8811 0.1254 3.3276
C 2.5194 0.5960 2.8773
O 2.1333 -0.1821 1.7631
C 0.8710 0.1783 1.2200
C -0.2766 -0.3924 2.0378
C -1.6157 -0.0743 1.3844
C -1.6611 -0.6473 -0.0242
C -3.0078 -0.4571 -0.7135
C -3.0488 -1.2301 -2.0278
C -1.8898 -0.8363 -2.9373
C -0.5443 -0.9398 -2.2211
C -0.5069 -0.1457 -0.9047
C -0.5110 1.3643 -1.2102
C 0.9435 1.6933 -1.6081
C 1.8140 0.5306 -1.0739
C 0.8652 -0.3208 -0.2230
H 4.2180 0.7067 4.1848
H 3.8415 -0.9241 3.6125
H 4.6059 0.2361 2.5234
H 1.7955 0.4933 3.6921
H 2.5488 1.6551 2.5927
H 0.7943 1.2763 1.2185
H -0.2435 -0.0049 3.0570
H -0.1433 -1.4763 2.0971
H -1.7781 1.0072 1.3641
H -2.4312 -0.4986 1.9740
H -1.5090 -1.7315 0.0801
H -3.1804 0.6078 -0.8976
H -3.8082 -0.7963 -0.0516
H -4.0003 -1.0721 -2.5381
H -2.9817 -2.2993 -1.8049
H -1.8787 -1.4681 -3.8271
H -2.0423 0.1865 -3.2903
H 0.2522 -0.6067 -2.8892
H -0.3416 -1.9907 -1.9891
H -1.2185 1.6344 -1.9919
H -0.7969 1.9285 -0.3220
H 1.2542 2.6521 -1.1951
H 1.0370 1.7767 -2.6902
H 2.6594 0.8745 -0.4803
H 2.2218 -0.0548 -1.8968
H 1.1597 -1.3739 -0.1988